Electron affinities of radicals (computed, isolated molecules, 298.15 K, ±2 kJ/mol)

radical,anion,electron affinity (kJ/mol)
[C]#CCC=CC[N+](=O)[O-],[C-]#CCC=CC[N+](=O)[O-],314.2
C=CCC=C[CH]C#N,C=CCC=C[CH-]C#N,163.6
C=CCC=C[CH]C(N)=O,C=CCC=C[CH-]C(N)=O,158.3
C=CCC=CCC([NH])=O,C=CCC=CCC([NH-])=O,284.0
C=CCC=CCC[NH],C=CCC=CCC[NH-],90.8
[CH2]C(=O)CC=CCCN,[CH2-]C(=O)CC=CCCN,209.9
CC(=O)[CH]C=CCCN,CC(=O)[CH-]C=CCCN,181.8
CC(=O)CC=CCC[NH],CC(=O)CC=CCC[NH-],116.9
[CH2]C(=O)NCC=CCF,[CH2-]C(=O)NCC=CCF,169.3
CC(=O)[N]CC=CCF,CC(=O)[N-]CC=CCF,284.9
[CH2]C(=O)NCC=CCS,[CH2-]C(=O)NCC=CCS,167.6
CC(=O)[N]CC=CCS,CC(=O)[N-]CC=CCS,282.2
CC(=O)NCC=CC[S],CC(=O)NCC=CC[S-],265.9